## Acidities, computed (gas phase, 298.15 K, ±2 kJ/mol)

### CC1CCCC1=O

ion formed      atom  deprotonation enthalpy (kJ/mol)
C[C-]1CCCC1=O   C     1534
CC1CC[CH-]C1=O  C     1534

### CCC1CCCC1=O

ion formed       atom  deprotonation enthalpy (kJ/mol)
CC[C-]1CCCC1=O   C     1530
CCC1CC[CH-]C1=O  C     1532

### COC1CCC(F)C1=O

ion formed         atom  deprotonation enthalpy (kJ/mol)
CO[C-]1CCC(F)C1=O  C     1482
COC1CC[C-](F)C1=O  C     1491

### COC1CCCC1=O

ion formed       atom  deprotonation enthalpy (kJ/mol)
COC1CC[CH-]C1=O  C     1514
CO[C-]1CCCC1=O   C     1527

### COCC1CCCC1=O

ion formed        atom  deprotonation enthalpy (kJ/mol)
COC[C-]1CCCC1=O   C     1504
COCC1CC[CH-]C1=O  C     1523

### CP(C)C1CCCC1=O

ion formed          atom  deprotonation enthalpy (kJ/mol)
CP(C)[C-]1CCCC1=O   C     1485
CP(C)C1CC[CH-]C1=O  C     1511

### CSC1CCCC1=O

ion formed       atom  deprotonation enthalpy (kJ/mol)
CS[C-]1CCCC1=O   C     1493
CSC1CC[CH-]C1=O  C     1513

### NC(=O)C1CCCC1=O

ion formed           atom  deprotonation enthalpy (kJ/mol)
NC(=O)[C-]1CCCC1=O   C     1426
NC(=O)C1CC[CH-]C1=O  C     1473
[NH-]C(=O)C1CCCC1=O  N     1493

### NC1CCCC1=O

ion formed      atom  deprotonation enthalpy (kJ/mol)
NC1CC[CH-]C1=O  C     1516
N[C-]1CCCC1=O   C     1526
[NH-]C1CCCC1=O  N     1595

### O=C(O)C1CCCC1=O

ion formed          atom  deprotonation enthalpy (kJ/mol)
O=C(O)[C-]1CCCC1=O  C     1385
O=C([O-])C1CCCC1=O  O     1413

### O=C1CCCC1B(O)O

ion formed          atom  deprotonation enthalpy (kJ/mol)
O=C1CCC[C-]1B(O)O   C     1446
O=C1CCCC1B([O-])O   O     1476
O=C1[CH-]CCC1B(O)O  C     1485

### O=C1CCCC1CCl

ion formed        atom  deprotonation enthalpy (kJ/mol)
O=C1[CH-]CCC1CCl  C     1498